## Acidities, calculated (isolated molecules, 298.15 K, from a machine-learned potential, ±0.02 eV)

### COCNCC(C)C

ion formed	atom	deprotonation enthalpy (eV)
COC[N-]CC(C)C	N	16.458

### COCNCC=O

ion formed	atom	deprotonation enthalpy (eV)
COCN[CH-]C=O	C	15.542
COC[N-]CC=O	N	16.204

### COCNCN

ion formed	atom	deprotonation enthalpy (eV)
COC[N-]CN	N	16.338
COCNC[NH-]	N	16.910

### COCNCN(C)C

ion formed	atom	deprotonation enthalpy (eV)
COC[N-]CN(C)C	N	16.413

### COCNCNC(C)=O

ion formed	atom	deprotonation enthalpy (eV)
COCNC[N-]C(C)=O	N	15.437
COC[N-]CNC(C)=O	N	16.024
[CH2-]C(=O)NCNCOC	C	16.074

### COCNCS

ion formed	atom	deprotonation enthalpy (eV)
COCNC[S-]	S	15.198

### COCNCc1ccccc1

ion formed	atom	deprotonation enthalpy (eV)
COC[N-]Cc1ccccc1	N	16.271